**Computed bonds broken and formed (gas phase, 298.15 K, bond dissociation enthalpies in kJ/mol, ±2 kJ/mol)**

O=[N+]([O-])c1cc(Cc2ccccc2)ccn1 + F (hydrogen fluoride) → O=[N+]([O-])c1cc(CF)ccn1 + c1ccccc1 (benzene); broken C-C in O=[N+]([O-])c1cc(Cc2ccccc2)ccn1 385, F-H in F (hydrogen fluoride) 570; formed C-F in O=[N+]([O-])c1cc(CF)ccn1 416, C-H in c1ccccc1 (benzene) 471; ΔH 955 - 887 = 68 kJ/mol

O=[N+]([O-])c1cc(S)ccn1 + N (ammonia) → Nc1cnc([N+](=O)[O-])cc1S + [H][H] (hydrogen); broken C-H in O=[N+]([O-])c1cc(S)ccn1 480, N-H in N (ammonia) 449; formed C-N in Nc1cnc([N+](=O)[O-])cc1S 452, H-H in [H][H] (hydrogen) 435; ΔH 929 - 887 = 42 kJ/mol